Geometry, computed (gas phase, Å, at the energy minimum):

CC(C)[C@@]1(C(F)F)C[C@@H](CO)Sc2scnc2[C@H]1C(F)(F)F, C13H16F5NOS2:

Rotational constants (GHz): 0.294, 0.255, 0.185

38
CC(C)[C@@]1(C(F)F)C[C@@H](CO)Sc2scnc2[C@H]1C(F)(F)F
C 3.8337 -0.3500 0.0744
S 3.4749 -1.3977 -1.2376
H -1.8156 3.3651 0.9780
H -2.8663 1.9574 0.9237
H 0.4772 0.4837 -1.2090
C -0.4736 -0.9784 -3.2528
H -1.2783 -0.3042 -3.5471
H -1.2401 0.6961 -1.4260
C 1.7409 -0.8278 0.5198
F 1.3801 -1.5672 3.2340
C -0.6915 0.0591 0.5402
C 0.5962 -0.6064 2.7371
C 0.5626 2.3087 0.6804
C 1.8866 -1.5894 -0.6133
C -2.0610 -0.5558 0.8878
H -0.7683 1.4924 2.1286
F -2.0327 -1.9175 0.8756
H 0.6045 2.5176 -0.3893
H 0.1176 -2.7161 -3.8425
C -0.4914 0.0356 -0.9882
F 1.1209 0.5594 3.1073
H -1.5574 -1.7660 -1.5800
F -2.9895 -0.2058 -0.0459
C -1.9163 2.3567 0.5777
C -0.7068 1.5386 1.0403
H 0.0682 -1.8363 1.1753
H 4.8180 0.0743 0.1948
H -1.9635 2.4419 -0.5074
C -0.6013 -1.2767 -1.7618
S 0.6297 -2.5688 -1.3093
N 2.8512 -0.1252 0.9024
H 1.4726 1.7912 0.9705
C 0.4227 -0.8057 1.2406
H 0.4808 -0.4719 -3.4373
F -0.5939 -0.7107 3.3604
O -0.6102 -2.1258 -4.0583
H -2.4303 -0.2435 1.8621
H 0.5499 3.2691 1.1949

CC(C)[C@@]1(C(F)F)C[C@H](CO)Sc2scnc2[C@@H]1C(F)(F)F, C13H16F5NOS2:

Rotational constants (GHz): 0.287, 0.240, 0.196

38
CC(C)[C@@]1(C(F)F)C[C@H](CO)Sc2scnc2[C@@H]1C(F)(F)F
C 0.0441 -2.7590 -0.5334
F -0.7406 0.0150 3.7378
C -3.7400 -0.7704 1.0925
H 1.3156 2.6558 -2.2803
C -0.1820 -0.5019 1.5199
O -0.4469 3.5932 -2.4884
H -0.5768 1.1605 -1.5969
F 3.0069 -1.0880 -0.2904
H 1.0129 -3.2499 -0.4704
F 1.3460 -0.2839 3.3307
C 0.5038 2.9942 -1.6373
C -1.6185 -0.1858 1.1898
C 2.1686 -0.9189 0.7688
H -0.5168 -3.2283 -1.3413
H -0.8229 -0.8805 -0.9745
C 0.8776 -1.1302 -2.2120
N -2.5433 -1.1796 1.4023
C 0.1906 -1.2688 -0.8501
C 1.0785 1.0379 -0.1798
H -0.5012 -2.9486 0.3885
H -1.2175 3.8237 -1.9618
F 2.0773 -2.1258 1.3827
C 0.7976 -0.4039 0.3044
H -4.6242 -1.3775 1.2070
H 2.6594 -0.2335 1.4565
C -2.1314 0.9874 0.6960
F 0.3808 1.5272 2.7024
H -0.1945 -1.5476 1.8237
H 0.9927 -0.0979 -2.5371
H 0.2619 -1.6346 -2.9564
H 0.9195 3.7180 -0.9264
H 1.4353 1.6447 0.6528
H 1.8581 -1.5978 -2.2175
C 0.2085 0.2072 2.8180
S -3.8321 0.8312 0.4902
S -1.3035 2.4576 0.2603
H 1.9063 0.9696 -0.8893
C -0.0497 1.7891 -0.8811

CC(C)[C@@]1(C(F)F)C[C@H](CO)Sc2scnc2[C@H]1C(F)(F)F, C13H16F5NOS2:

Rotational constants (GHz): 0.272, 0.268, 0.183

38
CC(C)[C@@]1(C(F)F)C[C@H](CO)Sc2scnc2[C@H]1C(F)(F)F
H 0.3015 -2.3107 0.3600
H 4.2411 -2.3349 -0.6075
H 0.7661 0.3561 -3.0409
F -1.5723 -2.5331 -1.0500
H 2.7115 -2.7651 1.0682
S 1.3008 -0.7152 2.5667
H 1.9502 0.1146 -1.7621
H -1.2211 -1.1967 1.4354
C -1.3680 -0.2832 0.8524
C -1.1022 1.7546 -1.6536
F -3.4193 -1.3784 0.3942
H -0.6385 2.6520 -2.0624
O 3.5040 -1.7255 -0.5496
F -3.3802 0.7120 -0.0661
C -0.5113 -0.4845 -0.4638
N -1.4071 2.0829 1.7107
H 1.1676 -1.6993 -1.0312
F -3.3943 0.0558 1.9851
C -2.8956 -0.2042 0.7728
C -0.8364 0.8372 1.6989
F -0.6571 -1.4011 -2.6581
H 0.4132 1.4115 -0.2153
H -1.6220 1.2604 -2.4754
H -1.0194 3.9028 2.6818
H 2.0969 0.1547 0.4989
C -1.3399 -1.2664 -1.4892
H 3.7455 -1.3812 1.4844
C -0.7348 2.8794 2.4928
C 1.1256 0.7427 -2.0911
C 3.0000 -1.7499 0.7763
H 1.5259 1.7411 -2.2696
H -2.2985 -0.8106 -1.7233
H -1.8293 2.0664 -0.9117
C 0.2883 0.6968 2.4676
S 0.6523 2.1927 3.2345
C 1.7788 -0.8410 0.8061
C -0.0068 0.8669 -1.0639
C 0.6845 -1.3999 -0.1020

O=C(O)CCCCCS, C6H12O2S:

Rotational constants (GHz): 6.433, 0.321, 0.309

21
O=C(O)CCCCCS
H -2.3959 0.3383 -0.7413
H -0.3838 -0.6191 1.3579
C -2.0625 -0.3239 0.0603
C -0.6742 0.0498 0.5461
O -2.8945 0.0042 2.3025
C -3.0956 -0.2729 1.1497
C 2.7759 0.2989 -1.2151
H -2.0783 -1.3319 -0.3599
C 1.7552 0.3572 -0.0920
H 4.6251 -0.2055 0.1818
O -4.3247 -0.5843 0.6835
H 2.5164 1.0069 -2.0030
H -0.6994 1.0529 0.9747
H 1.7524 1.3599 0.3391
H 2.0587 -0.3246 0.7067
C 0.3570 -0.0104 -0.5712
H 0.3726 -1.0165 -1.0012
S 4.4519 0.7741 -0.7123
H 2.8042 -0.6918 -1.6669
H -4.9216 -0.5269 1.4398
H 0.0611 0.6656 -1.3791

C#CCCOC(=S)CCC#N, C8H9NOS:

Rotational constants (GHz): 1.379, 0.603, 0.487

20
C#CCCOC(=S)CCC#N
O 0.2795 0.5242 -0.9569
C 0.7180 1.4818 0.0228
N 0.6998 -2.7483 0.3091
H -1.4699 -3.0993 -1.9564
H 1.7002 -0.0476 1.1636
C -0.9990 0.1716 -0.9937
C -0.2150 -2.5709 -0.3751
H 0.0848 0.3481 1.7333
H -2.0908 -0.7656 -2.5602
H 2.4464 3.2310 3.7413
H 1.6242 1.9080 -0.3962
S -2.2106 0.7777 -0.0849
C -1.1909 -0.9513 -1.9798
C -1.3606 -2.2865 -1.2405
H -0.0416 2.2509 0.1437
C 2.0353 2.5303 3.0583
C 1.0067 0.7746 1.3390
C 1.5700 1.7185 2.2993
H -0.3291 -0.9973 -2.6429
H -2.2575 -2.2499 -0.6236

COC([SiH3])(Cc1ccco1)OC, C8H14O3Si:

Rotational constants (GHz): 1.396, 0.538, 0.527

26
COC([SiH3])(Cc1ccco1)OC
C 1.6298 -0.1968 0.5034
H -1.4985 -0.0264 -2.4617
O -0.9713 -0.9429 -0.6716
H -2.8502 -0.3805 -1.3581
C -2.5021 -0.6950 1.7311
H 0.5640 1.7402 -1.6143
C 3.5157 -0.3368 -0.6872
H 1.9841 -1.9955 -0.6513
C -0.8418 0.1489 0.2147
H 0.2905 0.3970 2.0243
C -1.8898 -0.7387 -1.7306
H 0.1089 -1.2830 1.4898
Si -0.5174 1.8522 -0.6162
C 2.3131 -1.0251 -0.3256
H -1.7538 2.3150 -1.2718
H -1.9067 -0.7872 2.6407
H -0.1348 2.7998 0.4442
O 2.3286 0.9645 0.6817
H -2.0231 -1.7012 -2.2157
C 3.4693 0.8581 -0.0519
C 0.2974 -0.2622 1.1564
O -2.0502 0.3809 0.9197
H -2.4758 -1.6372 1.1833
H 4.3048 -0.6857 -1.3286
H 4.1363 1.6987 -0.0068
H -3.5272 -0.4612 2.0021